# Reaction enthalpies from bond strengths, computed (gas phase, 298.15 K, bond dissociation enthalpies in kcal/mol, ±0.5 kcal/mol)

CC(Cl)c1cccs1 + water, O -> CC(O)Cl + thiophene, c1ccsc1
Broken: C-C in CC(Cl)c1cccs1 104.5, O-H in water, O 118.6
Formed: C-O in CC(O)Cl 96.3, C-H in thiophene, c1ccsc1 117.9
ΔH = 223.1 - 214.2 = 8.9 kcal/mol